# Effects of one substituent, computed (isolated molecules, 298.15 K, machine-learned potential, ±2 kJ/mol)

## Bond dissociation enthalpy

substituent	molecule	product	bond dissociation enthalpy (kJ/mol)
2-furyl	O=CN(CS)Cc1ccco1	O=C[N]CS + [CH2]c1ccco1	326
propynyl	CC#CCN(C=O)CS	[CH2]C#CC + O=C[N]CS	337
4-methylphenyl	Cc1ccc(CN(C=O)CS)cc1	[CH2]c1ccc(C)cc1 + O=C[N]CS	343
H	CN(C=O)CS	[CH3] + O=C[N]CS	388
bromo	O=CN(CS)CBr	O=C[N]CS + [CH2]Br	390
acetoxy	CC(=O)OCN(C=O)CS	[CH2]OC(C)=O + O=C[N]CS	402
2-hydroxyethyl	O=CN(CS)CCCO	O=C[N]CS + [CH2]CCO	403

substituent	molecule	product	bond dissociation enthalpy (kJ/mol)
cyano	CC(=O)NCC(=O)OCC#N	CC(=O)N[CH]C(=O)OCC#N + [H]	348
bromo	CC(=O)NCC(=O)OCBr	CC(=O)N[CH]C(=O)OCBr + [H]	349
trifluoromethyl	CC(=O)NCC(=O)OCC(F)(F)F	CC(=O)N[CH]C(=O)OCC(F)(F)F + [H]	349
fluoromethyl	CC(=O)NCC(=O)OCCF	CC(=O)N[CH]C(=O)OCCF + [H]	351
methoxy	COCOC(=O)CNC(C)=O	COCOC(=O)[CH]NC(C)=O + [H]	352
vinyl	C=CCOC(=O)CNC(C)=O	C=CCOC(=O)[CH]NC(C)=O + [H]	352
ethyl	CCCOC(=O)CNC(C)=O	CCCOC(=O)[CH]NC(C)=O + [H]	353
amino	CC(=O)NCC(=O)OCN	CC(=O)N[CH]C(=O)OCN + [H]	353

## Proton affinity

substituent	molecule	product	proton affinity (kJ/mol)
hydroxy	CC(=O)COC(=O)C(O)O	CC(=O)C[OH+]C(=O)C(O)O	774
H	CC(=O)COC(=O)CO	CC(=O)C[OH+]C(=O)CO	782
ethynyl	C#CC(O)C(=O)OCC(C)=O	C#CC(O)C(=O)[OH+]CC(C)=O	783
methoxycarbonyl	COC(=O)C(O)C(=O)OCC(C)=O	COC(=O)C(O)C(=O)[OH+]CC(C)=O	786
methoxy	COC(O)C(=O)OCC(C)=O	COC(O)C(=O)[OH+]CC(C)=O	787
methylthio	CSC(O)C(=O)OCC(C)=O	CSC(O)C(=O)[OH+]CC(C)=O	788
phenyl	CC(=O)COC(=O)C(O)c1ccccc1	CC(=O)C[OH+]C(=O)C(O)c1ccccc1	799
cyclopropyl	CC(=O)COC(=O)C(O)C1CC1	CC(=O)C[OH+]C(=O)C(O)C1CC1	802